Bonds broken and formed (calculated, gas phase, 298.15 K, bond dissociation enthalpies in kcal/mol, ±0.6 kcal/mol)

CC(C)COc1cccc(C(C)C)c1 + F -> CC(C)c1cccc(F)c1 + CC(C)CO: ΔH 7.0 kcal/mol
  broken: C-O in CC(C)COc1cccc(C(C)C)c1 101.8, F-H in F 136.3
  formed: C-F in CC(C)c1cccc(F)c1 126.6, O-H in CC(C)CO 104.5